**Enthalpies of isomers of C5H8ClNO, computed (isolated molecules, 298.15 K, ±0.18 kcal/mol)**

{"isomer": "NC(=O)[C@@H]1CC[C@H]1Cl", "delta_h_relative_to_the_lowest_isomer_listed_kcal_per_mol": 0.0}
{"isomer": "NC(=O)[C@@H]1CC[C@@H]1Cl", "delta_h_relative_to_the_lowest_isomer_listed_kcal_per_mol": 1.6}